Computed proton affinities of NCc1ncccc1N (gas phase, 298.15 K, ±2 kJ/mol):

| ion formed | atom | proton affinity (kJ/mol) |
| --- | --- | --- |
| NCc1[nH+]cccc1N | N | 986 |
| Nc1cccnc1C[NH3+] | N | 952 |
| NCc1ncccc1[NH3+] | N | 921 |